A distorted molecule, computed positions (Å) and forces (kJ/mol/Å, ±0.9). Atoms in the order of the SMILES, hydrogens last

N#C[C@@](N)([SiH3])C[SiH3]

Energy above the relaxed shape: 456.5 kJ/mol

N1: at (2.360, 2.146, 0.328); force (929.5, 811.6, 286.9)
C2: at (1.578, 1.453, 0.085); force (-1016.9, -877.3, -325.3)
C3: at (0.304, 0.578, -0.226); force (449.9, -113.1, 497.0)
N4: at (-0.801, 1.313, -0.177); force (-413.6, -673.3, 1333.1)
Si5: at (0.647, -0.215, -1.761); force (133.5, -24.7, -407.2)
C6: at (0.288, -0.457, 0.981); force (65.8, -418.9, -515.3)
Si7: at (-1.354, -1.362, 1.268); force (-31.3, 415.6, -779.0)
H8: at (-0.817, 1.883, -0.753); force (-77.8, 1161.8, -1262.2)
H9: at (-0.980, 1.930, 0.709); force (68.1, -205.0, -155.1)
H10: at (-0.267, -1.254, -2.169); force (-41.2, -42.9, 11.3)
H11: at (0.495, 0.909, -2.846); force (22.1, -85.3, 88.4)
H12: at (2.068, -0.763, -1.819); force (-75.9, 36.3, 23.8)
H13: at (0.482, -0.043, 1.848); force (150.1, 242.0, 406.8)
H14: at (1.154, -1.300, 0.756); force (-199.3, 192.8, 77.4)
H15: at (-1.198, -2.397, 1.928); force (98.7, -593.2, 418.1)
H16: at (-2.373, -0.528, 1.716); force (-115.7, 104.4, 78.5)
H17: at (-1.827, -1.892, -0.289); force (53.9, 69.3, 222.8)